Distorted molecules: calculated forces (meV/Å, ±9) and positions (Å); atoms in the order of the SMILES, hydrogens last

C=C/C=C(/COC)C(=O)CCO

Energy above the relaxed shape: 363 meV

26
forces, positions
C -9 0 -8 1.537 -0.922 3.866
C -2 -13 -7 1.207 -0.293 2.730
C -6 -21 4 0.491 -0.988 1.676
C 6 17 24 0.074 -0.511 0.485
C 8 -14 -12 -0.595 -1.436 -0.486
O -3 -11 0 -1.905 -0.966 -0.738
C 12 3 -3 -2.555 -1.755 -1.709
C 6 16 23 0.278 0.904 0.061
O -7 -46 -41 0.446 1.803 0.869
C -16 16 98 0.294 1.194 -1.424
C 19 -930 5987 0.487 2.670 -1.719
O 56 20 136 1.736 3.151 -1.260
H 0 0 -5 1.273 -1.959 4.031
H 10 4 12 2.070 -0.413 4.655
H 1 8 2 1.457 0.745 2.582
H 1 15 -4 0.296 -2.039 1.876
H -4 8 2 -0.629 -2.449 -0.071
H -7 5 6 -0.037 -1.487 -1.430
H 1 8 -1 -2.633 -2.797 -1.384
H -13 0 -2 -3.552 -1.346 -1.843
H 0 -5 4 -2.020 -1.726 -2.664
H 3 5 0 1.102 0.612 -1.879
H 2 -8 0 -0.644 0.835 -1.854
H -5 -26 102 -0.334 3.241 -1.277
H -79 941 -6284 0.472 2.813 -2.666
H 27 8 -33 1.693 3.100 -0.301

O=CC[C@H](CCCl)c1ccc([N+](=O)[O-])cc1

Energy above the relaxed shape: 4608 meV

28
forces, positions
O 259 6 -5327 2.087 -3.002 -2.086
C -2169 2269 7605 2.107 -3.134 -0.956
C 4093 2769 -5990 1.299 -2.074 0.126
C 2142 -503 2514 0.657 -0.877 -0.793
C -3017 1498 -3485 1.724 0.001 -1.356
C -1847 1451 3594 1.152 1.212 -2.255
Cl 1147 899 1013 0.003 0.537 -3.543
C -2848 1610 6632 -0.236 -0.056 -0.020
C 385 -1806 -2200 -1.617 0.003 -0.221
C -1092 1500 -176 -2.507 0.613 0.656
C -3305 514 -785 -1.942 1.222 1.782
N -5253 3165 2030 -2.830 1.972 2.609
O 1998 -941 -391 -2.460 2.565 3.625
O 2975 -1859 -1298 -4.100 2.167 2.366
C -1173 989 2228 -0.627 1.254 2.132
C 1214 -3181 -8046 0.135 0.512 1.413
H 842 -1185 -398 2.608 -3.823 -0.294
H -3278 -2389 2568 0.581 -2.537 0.610
H -668 -178 -103 2.120 -1.683 0.760
H -1131 -1875 -2436 0.021 -1.201 -1.516
H 2421 1578 2364 2.197 0.385 -0.558
H 2190 -1802 -1120 2.269 -0.472 -2.076
H -501 -1472 -198 1.876 1.983 -2.634
H 1008 -1776 -2606 0.524 1.901 -1.414
H 251 1159 1101 -1.999 -0.579 -1.123
H 2243 -756 1054 -3.612 0.834 0.348
H -210 359 575 -0.246 1.751 2.991
H 3323 -44 1283 1.139 0.447 1.450

O=C[C@H]1N[C@H]1c1ccc(C(F)(F)F)cc1

Energy above the relaxed shape: 1365 meV

23
forces, positions
O 1835 1206 -1579 -2.052 0.539 -2.273
C -3205 -3253 2348 -2.662 -0.105 -1.509
C 1598 3405 -452 -2.402 -1.653 -1.190
N -750 -1808 267 -1.246 -2.173 -1.905
C 849 4219 -1572 -1.060 -1.923 -0.501
C -3349 -2849 1351 -0.086 -0.788 0.009
C 2911 2402 -2897 -0.040 -0.663 1.418
C -440 1455 344 0.864 0.289 1.883
C -89 -1895 1238 1.500 1.214 1.004
C -1838 1700 -2433 2.449 2.207 1.608
F -1006 617 858 1.835 3.055 2.411
F 2656 -1765 1637 3.377 1.680 2.282
F 50 -435 -162 3.013 3.001 0.659
C 3452 4615 180 1.390 0.982 -0.347
C -1460 -2527 -4817 0.600 0.040 -0.809
H 921 -254 -164 -3.614 0.299 -1.026
H -360 -240 -129 -3.239 -2.274 -0.956
H 269 602 -34 -0.877 -1.475 -2.521
H 311 -2421 1523 -1.123 -2.725 0.117
H -1467 -1734 1715 -0.585 -1.243 2.044
H 34 -260 -40 0.961 0.490 2.947
H -1017 -1060 669 2.001 1.667 -1.014
H 96 281 2150 0.528 -0.112 -1.956

CC#C/C(C)=C/S

Energy above the relaxed shape: 3627 meV

15
forces, positions
C 2538 -9497 -7044 1.658 2.931 0.207
C 6373 11222 1427 0.909 1.441 0.088
C -4466 -6893 512 0.245 0.528 -0.053
C -485 13 -2551 -0.411 -0.722 0.093
C 9470 566 2590 -1.362 -0.997 1.209
C -2019 -1441 3042 -0.334 -1.461 -1.041
S -175 -104 366 -1.217 -2.976 -1.090
H -5074 5310 -214 1.010 3.613 0.175
H 2771 31 3544 2.270 2.927 0.977
H -1619 604 3039 2.312 2.884 -0.860
H -2288 805 -2800 -0.572 -1.171 2.276
H -3333 4395 1207 -1.904 -0.217 1.389
H -3231 -5470 -583 -1.804 -1.845 1.219
H 1438 927 -1685 0.151 -1.249 -1.915
H 98 -465 -847 -0.851 -3.217 -2.318

C[S@](=O)[C@@H]1C=CCC[C@H]1CN

Energy above the relaxed shape: 2077 meV

26
forces, positions
C 18 31 -25 -1.347 -0.810 2.948
S 98 -70 0 -0.530 -1.565 1.537
O -46 11 18 0.750 -2.117 2.052
C 214 306 -97 -0.112 -0.003 0.670
C 25 23 -55 -1.355 0.679 0.191
C 34 -34 -18 -1.748 0.665 -1.086
C 1 95 -44 -0.985 -0.020 -2.180
C 213 228 -120 0.083 -0.964 -1.636
C 405 -2507 1125 0.850 -0.349 -0.467
C -6155 7388 -3195 1.845 0.648 -0.804
N 1912 -1486 1747 2.439 1.393 0.216
H -11 0 -4 -0.651 -0.121 3.423
H -2 2 -2 -2.256 -0.305 2.628
H 3 -18 1 -1.594 -1.621 3.628
H -16 11 10 0.413 0.598 1.415
H -5 7 17 -1.941 1.224 0.918
H -5 0 -1 -2.643 1.207 -1.365
H -13 -12 44 -0.534 0.747 -2.819
H -1 -26 20 -1.677 -0.568 -2.823
H -12 -15 -12 0.777 -1.244 -2.430
H 36 30 59 -0.396 -1.884 -1.296
H -616 -1160 443 1.564 -1.082 -0.082
H 1814 -2215 357 0.952 1.678 -1.196
H 1479 -950 -1074 2.233 0.617 -1.778
H 838 534 1244 3.149 0.720 0.474
H -205 -172 -439 2.920 2.240 -0.050

COC(=O)CC[C@H](Cl)P(C)C

Energy above the relaxed shape: 281 meV

25
forces, positions
C -63 88 586 1.525 4.152 -0.921
O 177 -1054 389 0.368 3.516 -0.382
C -545 1068 -269 0.634 2.263 0.110
O -65 -128 58 1.728 1.766 0.070
C -148 -607 -1148 -0.622 1.665 0.695
C -1817 -168 -163 -0.440 0.208 1.092
C 22 508 -1002 -0.130 -0.741 -0.042
Cl -383 51 -232 -1.413 -0.649 -1.305
P 552 -1217 478 0.216 -2.417 0.534
C -1791 3066 -718 0.504 -3.365 -1.042
C -387 -27 -695 -1.451 -3.025 0.996
H 221 -309 -546 1.920 3.585 -1.735
H -81 399 -172 1.196 5.121 -1.240
H 99 84 25 2.287 4.235 -0.153
H -116 366 445 -0.919 2.252 1.542
H 585 68 522 -1.435 1.748 -0.063
H 833 243 -372 -1.381 -0.128 1.605
H 1001 53 1111 0.366 0.090 1.757
H 32 -91 238 0.754 -0.392 -0.583
H 58 -40 -161 1.406 -2.972 -1.501
H 1247 -390 665 -0.395 -3.182 -1.721
H 218 -2107 473 0.613 -4.370 -0.836
H 68 -84 167 -1.843 -2.473 1.846
H 135 287 97 -1.424 -4.097 1.221
H 150 -61 224 -2.148 -2.880 0.155